Electron affinities of radicals, computed (gas phase, 298.15 K, machine-learned potential, ±2 kJ/mol)

radical                                     anion                                        electron affinity (kJ/mol)
O=C([CH]c1ccccc1)NO                         O=C([CH-]c1ccccc1)NO                         213.6
O=C(Cc1ccccc1)[N]O                          O=C(Cc1ccccc1)[N-]O                          248.8
[O]NC(=O)Cc1ccccc1                          O=C(Cc1ccccc1)N[O-]                          179.6
[CH2]S(=O)C=COC(C=C)c1ccc([N+](=O)[O-])cc1  C=CC(OC=CS([CH2-])=O)c1ccc([N+](=O)[O-])cc1  202.6
Clc1ccc(C2C=C[N]C=C2)cc1                    Clc1ccc(C2C=C[N-]C=C2)cc1                    170.7
CO[CH]C(=O)C=CCC1CC1                        CO[CH-]C(=O)C=CCC1CC1                        159.4
[CH2]C(=O)OCOC(=O)C(N)C(C)C                 [CH2-]C(=O)OCOC(=O)C(N)C(C)C                 218.0
CC(=O)OCOC(=O)[C](N)C(C)C                   CC(=O)OCOC(=O)[C-](N)C(C)C                   134.4
CC(=O)OCOC(=O)C([NH])C(C)C                  CC(=O)OCOC(=O)C([NH-])C(C)C                  142.4
COC[S]                                      COC[S-]                                      211.1
CS[C](C=O)Cc1ccco1                          CS[C-](C=O)Cc1ccco1                          199.5
O=C([CH]c1ccc(F)cc1)C=CBr                   O=C(C=CBr)[CH-]c1ccc(F)cc1                   255.4